**Calculated proton affinity by substituent (isolated molecules, 298.15 K, machine-learned potential, ±0.02 eV)**

substituent	molecule	product	proton affinity (eV)
cyano	N#Cc1ccc(-c2ccccc2)cn1	N#Cc1ccc(-c2ccccc2)c[nH+]1	9.265
nitro	O=[N+]([O-])c1ccc(-c2ccccc2)cn1	O=[N+]([O-])c1ccc(-c2ccccc2)c[nH+]1	9.279
fluoro	Fc1ccc(-c2ccccc2)cn1	Fc1ccc(-c2ccccc2)c[nH+]1	9.354
methylsulfonyl	CS(=O)(=O)c1ccc(-c2ccccc2)cn1	CS(=O)(=O)c1ccc(-c2ccccc2)c[nH+]1	9.520
hydroxy	Oc1ccc(-c2ccccc2)cn1	Oc1ccc(-c2ccccc2)c[nH+]1	9.613
formyl	O=Cc1ccc(-c2ccccc2)cn1	O=Cc1ccc(-c2ccccc2)c[nH+]1	9.645
mercapto	Sc1ccc(-c2ccccc2)cn1	Sc1ccc(-c2ccccc2)c[nH+]1	9.692
carbamoyl	NC(=O)c1ccc(-c2ccccc2)cn1	NC(=O)c1ccc(-c2ccccc2)c[nH+]1	9.720
methoxy	COc1ccc(-c2ccccc2)cn1	COc1ccc(-c2ccccc2)c[nH+]1	9.809
H	c1ccc(-c2cccnc2)cc1	c1ccc(-c2ccc[nH+]c2)cc1	9.820
ethynyl	C#Cc1ccc(-c2ccccc2)cn1	C#Cc1ccc(-c2ccccc2)c[nH+]1	9.827
methylthio	CSc1ccc(-c2ccccc2)cn1	CSc1ccc(-c2ccccc2)c[nH+]1	9.845
acetoxy	CC(=O)Oc1ccc(-c2ccccc2)cn1	CC(=O)Oc1ccc(-c2ccccc2)c[nH+]1	9.893
amino	Nc1ccc(-c2ccccc2)cn1	Nc1ccc(-c2ccccc2)c[nH+]1	9.937
methoxycarbonyl	COC(=O)c1ccc(-c2ccccc2)cn1	COC(=O)c1ccc(-c2ccccc2)c[nH+]1	9.954
ethyl	CCc1ccc(-c2ccccc2)cn1	CCc1ccc(-c2ccccc2)c[nH+]1	10.002
isopropyl	CC(C)c1ccc(-c2ccccc2)cn1	CC(C)c1ccc(-c2ccccc2)c[nH+]1	10.030
phenyl	c1ccc(-c2ccc(-c3ccccc3)nc2)cc1	c1ccc(-c2ccc(-c3ccccc3)[nH+]c2)cc1	10.044
acetamido	CC(=O)Nc1ccc(-c2ccccc2)cn1	CC(=O)Nc1ccc(-c2ccccc2)c[nH+]1	10.061
tert-butyl	CC(C)(C)c1ccc(-c2ccccc2)cn1	CC(C)(C)c1ccc(-c2ccccc2)c[nH+]1	10.087